Calculated reaction thermochemistry (isolated molecules, 298.15 K, from a machine-learned potential, ±0.7 kcal/mol)

| reaction | type | reaction enthalpy (kcal/mol) |
| --- | --- | --- |
| O=P(O)(O)C[SiH3] + chlorine, ClCl = O=P(O)(O)C([SiH3])Cl + hydrogen chloride, Cl | chlorination of a saturated carbon | -21.4 |
| O=P(O)(O)Cc1ccc(Cl)cc1 + nitric acid, O[N+](=O)[O-] = O=[N+]([O-])c1cc(CP(=O)(O)O)ccc1Cl + water, O | nitration of the aromatic ring with nitric acid | -23.2 |
| O=P(O)(O)Cc1ccc(Cl)cc1 + methane, C = methylphosphonic acid, CP(=O)(O)O + Cc1ccc(Cl)cc1 | exchange of groups with methane | 1.4 |
| O=P(O)(O)Cc1ccc(Cl)cc1 + chlorine, ClCl = O=P(O)(O)Cc1ccc(Cl)c(Cl)c1 + hydrogen chloride, Cl | chlorination of the aromatic ring | -27.1 |
| O=P(O)(O)Cc1ccc(Cl)cc1 + chlorine, ClCl = O=P(O)(O)C(Cl)c1ccc(Cl)cc1 + hydrogen chloride, Cl | chlorination of a saturated carbon | -24.2 |
| O=P(O)(O)Cc1ccc(Cl)cc1 + nitric acid, O[N+](=O)[O-] = O=[N+]([O-])c1cc(Cl)ccc1CP(=O)(O)O + water, O | nitration of the aromatic ring with nitric acid | -27.6 |
| O=P(O)(O)Cc1ccc(Cl)cc1 + chlorine, ClCl = O=P(O)(O)Cc1ccc(Cl)cc1Cl + hydrogen chloride, Cl | chlorination of the aromatic ring | -28.4 |
| O=P(O)(O)Cc1ccc(F)cc1 + methane, C = methylphosphonic acid, CP(=O)(O)O + Cc1ccc(F)cc1 | exchange of groups with methane | 1.5 |
| O=P(O)(O)Cc1ccc(F)cc1 + nitric acid, O[N+](=O)[O-] = O=[N+]([O-])c1cc(CP(=O)(O)O)ccc1F + water, O | nitration of the aromatic ring with nitric acid | -23.1 |
| O=P(O)(O)Cc1ccc(F)cc1 + chlorine, ClCl = O=P(O)(O)Cc1ccc(F)cc1Cl + hydrogen chloride, Cl | chlorination of the aromatic ring | -27.9 |
| O=P(O)(O)Cc1ccc(F)cc1 + nitric acid, O[N+](=O)[O-] = O=[N+]([O-])c1cc(F)ccc1CP(=O)(O)O + water, O | nitration of the aromatic ring with nitric acid | -27.6 |
| O=P(O)(O)Cc1ccc(F)cc1 + chlorine, ClCl = O=P(O)(O)Cc1ccc(F)c(Cl)c1 + hydrogen chloride, Cl | chlorination of the aromatic ring | -26.6 |
| O=P(O)(O)Cc1ccc(F)cc1 + chlorine, ClCl = O=P(O)(O)C(Cl)c1ccc(F)cc1 + hydrogen chloride, Cl | chlorination of a saturated carbon | -24.4 |
| O=P(O)(O)Cc1ccccc1 + nitric acid, O[N+](=O)[O-] = O=[N+]([O-])c1cccc(CP(=O)(O)O)c1 + water, O | nitration of the aromatic ring with nitric acid | -30.3 |
| O=P(O)(O)Cc1ccccc1 + chlorine, ClCl = O=P(O)(O)Cc1ccccc1Cl + hydrogen chloride, Cl | chlorination of the aromatic ring | -29.1 |
| O=P(O)(O)Cc1ccccc1 + chlorine, ClCl = O=P(O)(O)C(Cl)c1ccccc1 + hydrogen chloride, Cl | chlorination of a saturated carbon | -24.3 |
| O=P(O)(O)Cc1ccccc1 + chlorine, ClCl = O=P(O)(O)Cc1ccc(Cl)cc1 + hydrogen chloride, Cl | chlorination of the aromatic ring | -29.3 |
| O=P(O)(O)Cc1ccccc1 + nitric acid, O[N+](=O)[O-] = O=[N+]([O-])c1ccccc1CP(=O)(O)O + water, O | nitration of the aromatic ring with nitric acid | -29.3 |
| O=P(O)(O)Cc1ccccc1 + methane, C = methylphosphonic acid, CP(=O)(O)O + toluene, Cc1ccccc1 | exchange of groups with methane | 1.6 |
| O=P(O)(O)Cc1ccco1 + nitric acid, O[N+](=O)[O-] = O=[N+]([O-])c1ccc(CP(=O)(O)O)o1 + water, O | nitration of the aromatic ring with nitric acid | -25.6 |
| O=P(O)(O)Cc1ccco1 + chlorine, ClCl = O=P(O)(O)Cc1ccc(Cl)o1 + hydrogen chloride, Cl | chlorination of the aromatic ring | -26.4 |
| O=P(O)(O)Cc1ccco1 + nitric acid, O[N+](=O)[O-] = O=[N+]([O-])c1ccoc1CP(=O)(O)O + water, O | nitration of the aromatic ring with nitric acid | -29.2 |
| O=P(O)(O)Cc1ccco1 + chlorine, ClCl = O=P(O)(O)C(Cl)c1ccco1 + hydrogen chloride, Cl | chlorination of a saturated carbon | -22.6 |
| O=P(O)(O)Cc1ccco1 + chlorine, ClCl = O=P(O)(O)Cc1cc(Cl)co1 + hydrogen chloride, Cl | chlorination of the aromatic ring | -26.0 |
| O=P(O)(O)Cc1ccco1 + methane, C = methylphosphonic acid, CP(=O)(O)O + 2-methylfuran, Cc1ccco1 | exchange of groups with methane | -0.3 |
| O=P(O)(O)Cc1ccncc1 + chlorine, ClCl = O=P(O)(O)C(Cl)c1ccncc1 + hydrogen chloride, Cl | chlorination of a saturated carbon | -23.5 |
| O=P(O)(O)Cc1ccncc1 + nitric acid, O[N+](=O)[O-] = O=[N+]([O-])c1cnccc1CP(=O)(O)O + water, O | nitration of the aromatic ring with nitric acid | -27.4 |
| O=P(O)(O)Cc1ccncc1 + nitric acid, O[N+](=O)[O-] = O=[N+]([O-])c1cc(CP(=O)(O)O)ccn1 + water, O | nitration of the aromatic ring with nitric acid | -28.7 |
| O=P(O)(O)Cc1ccncc1 + chlorine, ClCl = O=P(O)(O)Cc1ccnc(Cl)c1 + hydrogen chloride, Cl | chlorination of the aromatic ring | -30.8 |
| O=P(O)(O)Cc1ccncc1 + methane, C = methylphosphonic acid, CP(=O)(O)O + Cc1ccncc1 | exchange of groups with methane | 0.8 |
| O=P(O)(O)Cc1ccncc1 + chlorine, ClCl = O=P(O)(O)Cc1ccncc1Cl + hydrogen chloride, Cl | chlorination of the aromatic ring | -28.5 |
| O=[N+]([O-])CP(=O)(O)O + 3 hydrogen, [H][H] = NCP(=O)(O)O + 2 water, O | reduction of the nitro group with hydrogen | -107.3 |
| O=[N+]([O-])CP(=O)(O)O + chlorine, ClCl = O=[N+]([O-])C(Cl)P(=O)(O)O + hydrogen chloride, Cl | chlorination of a saturated carbon | -20.5 |
| C#CCCOP(C)(=O)OC + hydrogen, [H][H] = C=CCCOP(C)(=O)OC | hydrogenation of the C#C bond to C=C | -40.5 |
| C#CCCOP(C)(=O)OC + water, O = (2-hydroxyethyl)acetylene, C#CCCO + COP(C)(=O)O | hydrolysis of the phosphate | 1.3 |
| C#CCCOP(C)(=O)OC + chlorine, ClCl = C#CCCOP(C)(=O)OCCl + hydrogen chloride, Cl | chlorination of a saturated carbon | -30.0 |
| C#CCCOP(C)(=O)OC + chlorine, ClCl = C#CC(Cl)COP(C)(=O)OC + hydrogen chloride, Cl | chlorination of a saturated carbon | -26.8 |
| C#CCCOP(C)(=O)OC + water, O = C#CCCOP(C)(=O)O + methanol, CO | hydrolysis of the phosphate | 1.8 |
| C#CCCOP(C)(=O)OC + methane, C = acetylene, C#C + CCCOP(C)(=O)OC | exchange of groups with methane | 6.5 |
| C#CCCOP(C)(=O)OC + methane, C = propyne, C#CC + CCOP(C)(=O)OC | exchange of groups with methane | 1.6 |
| C#CCCP(=O)(OC)OC + water, O = C#CCCP(=O)(O)OC + methanol, CO | hydrolysis of the phosphate | 2.5 |
| C#CCCP(=O)(OC)OC + methane, C = ethylacetylene, C#CCC + COP(C)(=O)OC | exchange of groups with methane | 0.9 |
| C#CCCP(=O)(OC)OC + methane, C = propyne, C#CC + CCP(=O)(OC)OC | exchange of groups with methane | 1.6 |
| C#CCCP(=O)(OC)OC + chlorine, ClCl = C#CCCP(=O)(OC)OCCl + hydrogen chloride, Cl | chlorination of a saturated carbon | -28.6 |
| C#CCCP(=O)(OC)OC + chlorine, ClCl = C#CCC(Cl)P(=O)(OC)OC + hydrogen chloride, Cl | chlorination of a saturated carbon | -25.4 |
| C#CCCP(=O)(OC)OC + hydrogen, [H][H] = C=CCCP(=O)(OC)OC | hydrogenation of the C#C bond to C=C | -40.3 |
| C#CCP(=O)(OC)OC + methane, C = propyne, C#CC + COP(C)(=O)OC | exchange of groups with methane | -0.9 |
| C#CCP(=O)(OC)OC + methane, C = acetylene, C#C + CCP(=O)(OC)OC | exchange of groups with methane | 5.5 |
| C#CCP(=O)(OC)OC + chlorine, ClCl = C#CC(Cl)P(=O)(OC)OC + hydrogen chloride, Cl | chlorination of a saturated carbon | -21.3 |
| C#CCP(=O)(OC)OC + hydrogen, [H][H] = C=CCP(=O)(OC)OC | hydrogenation of the C#C bond to C=C | -41.8 |
| C#CCP(=O)(OC)OC + chlorine, ClCl = C#CCP(=O)(OC)OCCl + hydrogen chloride, Cl | chlorination of a saturated carbon | -29.3 |
| C#CCP(=O)(OC)OC + water, O = C#CCP(=O)(O)OC + methanol, CO | hydrolysis of the phosphate | 2.8 |
| C=C(C)CP(=O)(OC)OC + water, O = COP(=O)(CC(C)CO)OC | addition of water to the C=C bond | -8.7 |
| C=C(C)CP(=O)(OC)OC + hydrogen, [H][H] = COP(=O)(CC(C)C)OC | hydrogenation of the C=C bond | -27.2 |
| C=C(C)CP(=O)(OC)OC + hydrogen bromide, Br = COP(=O)(CC(C)(C)Br)OC | addition of hydrogen bromide to the C=C bond | -17.3 |
| C=C(C)CP(=O)(OC)OC + methane, C = propene, C=CC + CCP(=O)(OC)OC | exchange of groups with methane | 6.8 |
| C=C(C)CP(=O)(OC)OC + hydrogen chloride, Cl = COP(=O)(CC(C)CCl)OC | addition of hydrogen chloride to the C=C bond | -12.7 |
| C=C(C)CP(=O)(OC)OC + chlorine, ClCl = C=C(C)C(Cl)P(=O)(OC)OC + hydrogen chloride, Cl | chlorination of a saturated carbon | -24.6 |
| C=C(C)CP(=O)(OC)OC + water, O = COP(=O)(CC(C)(C)O)OC | addition of water to the C=C bond | -15.2 |
| C=C(C)CP(=O)(OC)OC + water, O = C=C(C)CP(=O)(O)OC + methanol, CO | hydrolysis of the phosphate | 3.4 |
| C=CCCP(=O)(OC)OC + 1,3-butadiene, C=CC=C = COP(=O)(CCC1CC=CCC1)OC | Diels-Alder reaction with 1,3-butadiene | -39.9 |
| C=CCCP(=O)(OC)OC + methane, C = ethylene, C=C + CCCP(=O)(OC)OC | exchange of groups with methane | 4.8 |
| C=CCCP(=O)(OC)OC + hydrogen bromide, Br = COP(=O)(CCC(C)Br)OC | addition of hydrogen bromide to the C=C bond | -19.8 |
| C=CCCP(=O)(OC)OC + chlorine, ClCl = C=CCCP(=O)(OC)OCCl + hydrogen chloride, Cl | chlorination of a saturated carbon | -30.0 |
| C=CCCP(=O)(OC)OC + hydrogen bromide, Br = COP(=O)(CCCCBr)OC | addition of hydrogen bromide to the C=C bond | -18.3 |
| C=CCCP(=O)(OC)OC + hydrogen chloride, Cl = COP(=O)(CCC(C)Cl)OC | addition of hydrogen chloride to the C=C bond | -19.1 |
| C=CCCP(=O)(OC)OC + water, O = COP(=O)(CCC(C)O)OC | addition of water to the C=C bond | -14.1 |
| C=CCCP(=O)(OC)OC + hydrogen chloride, Cl = COP(=O)(CCCCCl)OC | addition of hydrogen chloride to the C=C bond | -16.0 |